Distorted molecules: calculated positions (Å) and forces (kcal/mol/Å, ±0.2); atoms in the order of the SMILES, hydrogens last

# O=C(O)C[C@@H]1C(=O)NC(=O)[C@@H]1Oc1ccccc1

Energy above the relaxed shape: 71.2 kcal/mol

atom x y z Fx Fy Fz
O1 -1.874 -0.654 -1.987 -56.1 57.0 116.6
C2 -2.428 -0.188 -0.902 9.0 0.4 -136.1
O3 -3.306 0.937 -0.924 43.7 -47.6 5.0
C4 -2.385 -0.853 0.401 -37.4 31.9 54.8
C5 -1.324 -1.849 0.528 67.8 -16.8 -9.8
C6 -1.182 -2.622 1.842 77.7 108.7 -104.3
O7 -2.070 -2.922 2.486 -97.4 -64.7 97.3
N8 0.177 -2.537 2.121 -2.8 -78.9 89.3
C9 0.977 -1.988 1.212 129.6 -4.6 17.1
O10 2.244 -1.987 1.258 -85.0 -2.4 -5.3
C11 0.122 -1.320 0.278 -32.5 81.3 -97.3
O12 0.069 0.144 0.687 13.0 -21.8 -27.5
C13 0.880 1.027 -0.049 79.6 -154.8 -2.9
C14 0.566 2.267 -0.181 -136.3 142.0 44.8
C15 1.305 3.286 -0.766 6.3 -3.7 -8.9
C16 2.483 2.924 -1.353 -5.0 -3.8 0.4
C17 2.829 1.597 -1.306 82.3 -73.8 1.4
C18 2.148 0.575 -0.625 -61.4 109.8 -6.6
H19 -3.300 1.310 -1.817 4.2 -8.0 1.4
H20 -2.316 -0.087 1.242 -0.2 -17.9 -28.2
H21 -3.387 -1.299 0.566 10.2 0.4 -4.4
H22 -1.344 -2.575 -0.235 -19.1 -25.8 -24.7
H23 0.527 -3.097 2.937 -2.9 23.2 -28.1
H24 0.452 -1.426 -0.900 -17.7 10.1 72.2
H25 -0.499 2.618 0.310 61.5 -23.6 -27.4
H26 0.979 4.307 -0.800 -7.6 2.9 4.2
H27 3.138 3.596 -1.832 10.8 18.4 -9.4
H28 3.906 1.257 -1.664 -54.7 21.5 8.7
H29 2.518 -0.368 -0.589 20.4 -59.2 7.7

Bond to hydrogen, length, relaxed length, force on H away from its neighbour:
O3–H19 0.968 0.965 -4.3
C4–H20 1.140 1.087 -32.9
C4–H21 1.109 1.091 -10.0
C5–H22 1.053 1.092 36.0
N8–H23 1.050 1.008 -35.2
C11–H24 1.228 1.089 -74.9
C14–H25 1.224 1.081 -71.3
C15–H26 1.072 1.080 4.9
C16–H27 1.054 1.080 22.7
C17–H28 1.185 1.081 -58.5
C18–H29 1.014 1.079 62.8

# C[Si](C)(C)N[C@@H](C(=O)O)c1ccccc1

Energy above the relaxed shape: 8.7 kcal/mol

atom x y z Fx Fy Fz
C1 1.322 0.414 1.917 0.0 0.1 0.4
Si2 -0.482 -0.075 1.915 -0.4 0.1 -0.7
C3 -1.330 0.699 3.379 -0.2 0.5 0.0
C4 -0.577 -1.938 1.950 -0.3 -0.2 0.2
N5 -1.357 0.452 0.521 0.1 0.3 0.7
C6 -1.232 -0.124 -0.794 -0.6 1.0 -0.2
C7 -2.191 0.580 -1.732 0.0 0.7 1.0
O8 -2.665 1.670 -1.541 0.2 -0.6 -0.3
O9 -2.430 -0.144 -2.837 -0.1 -0.1 -0.6
C10 0.166 -0.035 -1.393 -9.3 1.9 4.0
C11 0.845 -1.184 -1.781 -48.4 17.2 20.4
C12 2.089 -1.012 -2.254 74.6 -130.3 -41.5
C13 2.761 0.135 -2.405 6.6 56.1 2.6
C14 2.080 1.291 -2.028 3.0 9.4 0.0
C15 0.791 1.205 -1.521 -0.5 0.7 0.2
H16 1.849 0.000 1.057 0.1 -0.1 -0.2
H17 1.816 0.052 2.822 0.0 0.1 0.0
H18 1.437 1.499 1.886 0.0 0.0 -0.1
H19 -1.328 1.788 3.300 -0.1 -0.4 0.0
H20 -0.820 0.439 4.307 0.1 -0.1 0.2
H21 -2.367 0.369 3.456 0.1 0.0 0.0
H22 -0.094 -2.332 2.845 0.1 0.0 0.1
H23 -1.612 -2.284 1.944 0.1 0.0 0.0
H24 -0.066 -2.376 1.091 0.1 -0.1 -0.3
H25 -1.763 1.376 0.489 0.0 0.0 0.0
H26 -1.515 -1.179 -0.781 -0.2 -0.3 0.0
H27 -2.997 0.396 -3.403 0.0 -0.1 0.0
H28 0.361 -2.148 -1.685 4.4 -0.4 -1.8
H29 2.664 -2.002 -2.572 -27.7 47.8 15.3
H30 3.768 0.202 -2.790 -1.6 -4.5 0.1
H31 2.558 2.255 -2.124 -0.6 1.7 0.4
H32 0.267 2.101 -1.211 0.2 -0.5 -0.1

Bond to hydrogen, length, relaxed length, force on H away from its neighbour:
C1–H16 1.090 1.090 0.2
C1–H17 1.093 1.093 0.0
C1–H18 1.092 1.092 0.0
C3–H19 1.092 1.092 -0.4
C3–H20 1.090 1.090 0.2
C3–H21 1.091 1.091 -0.1
C4–H22 1.091 1.091 0.1
C4–H23 1.091 1.091 -0.1
C4–H24 1.091 1.091 0.3
N5–H25 1.010 1.010 0.0
C6–H26 1.092 1.092 0.3
O9–H27 0.966 0.966 -0.1
C11–H28 1.083 1.083 -1.8
C12–H29 1.188 1.080 -57.3
C13–H30 1.080 1.080 -1.8
C14–H31 1.080 1.080 1.2
C15–H32 1.083 1.083 -0.5

# C=CO[C@@H](C=C)c1cccs1

Energy above the relaxed shape: 129.4 kcal/mol

atom x y z Fx Fy Fz
C1 2.117 -1.331 1.316 122.8 -193.8 -169.8
C2 2.077 -1.635 -0.175 37.5 20.8 158.5
O3 1.513 -0.729 -0.943 80.7 -146.4 -117.9
C4 0.928 0.327 -0.657 -108.1 142.0 184.6
C5 0.664 1.196 -1.796 0.2 53.3 -27.6
C6 -0.503 1.873 -2.060 241.7 16.8 -161.5
C7 -0.396 0.063 0.230 35.7 -75.3 -144.9
C8 -1.027 0.492 1.273 52.9 132.3 87.7
C9 -2.267 0.068 1.546 -106.8 -61.9 8.6
C10 -2.581 -0.945 0.544 -73.3 40.5 118.1
S11 -1.529 -1.227 -0.629 76.8 32.4 -6.3
H12 1.462 -0.784 1.758 -86.5 79.2 64.1
H13 2.662 -2.275 1.807 -30.6 60.2 -12.7
H14 2.767 -2.458 -0.633 -39.7 44.4 12.5
H15 1.430 0.910 0.305 1.6 -15.0 -54.5
H16 1.625 1.484 -2.323 -33.1 -13.7 2.8
H17 -0.383 2.586 -2.964 -18.8 -27.1 41.4
H18 -1.228 1.839 -1.503 -180.9 -11.1 123.5
H19 -0.657 1.390 1.921 -1.7 -40.5 -29.2
H20 -2.929 0.451 2.499 39.3 -32.4 -64.7
H21 -3.421 -1.578 0.759 -9.7 -4.6 -12.7

Bond to hydrogen, length, relaxed length, force on H away from its neighbour:
C1–H12 0.961 1.078 133.5
C1–H13 1.196 1.078 -66.7
C2–H14 1.168 1.080 -59.7
C4–H15 1.232 1.096 -49.0
C5–H16 1.133 1.085 -32.9
C6–H17 1.158 1.079 -51.0
C6–H18 0.915 1.082 219.0
C8–H19 1.168 1.080 -47.9
C9–H20 1.222 1.078 -81.9
C10–H21 1.074 1.077 7.8